## Conformers, calculated (gas phase, atoms numbered as in the SMILES, hydrogens last, machine-learned potential, ±0.004 eV)

### COC(=O)c1noc(N[C@H]2CC[C@H]3NC[C@@H](F)[C@@]3(C(N)=O)O2)n1

conformer	shape	energy above the lowest (eV)
1	C1-O2-C3-O4 0°; O2-C3-C5-N6 8°; O7-C8-N9-C10 -18°; C8-N9-C10-C11 173°; C16-C18-C19-N20 124°	0.000
2	C1-O2-C3-O4 0°; O2-C3-C5-N6 -174°; O7-C8-N9-C10 -19°; C8-N9-C10-C11 175°; C16-C18-C19-N20 101°	0.053
3	C1-O2-C3-O4 0°; O2-C3-C5-N6 169°; O7-C8-N9-C10 -171°; C8-N9-C10-C11 78°; C16-C18-C19-N20 99°; N9 on C10 equatorial; N14 on C13 axial; C16 on C18 equatorial; C19 on C18 axial	0.063
4	C1-O2-C3-O4 0°; O2-C3-C5-N6 -2°; O7-C8-N9-C10 166°; C8-N9-C10-C11 84°; C16-C18-C19-N20 91°	0.177
5	C1-O2-C3-O4 0°; O2-C3-C5-N6 180°; O7-C8-N9-C10 25°; C8-N9-C10-C11 -72°; C16-C18-C19-N20 -50°; N9 on C10 equatorial; N14 on C13 axial; C16 on C18 equatorial; C19 on C18 axial	0.248

### COC(=O)c1noc(N[C@H]2CC[C@@H]3NC[C@H](F)[C@@]3(C(N)=O)O2)n1

conformer	shape	energy above the lowest (eV)
1	C1-O2-C3-O4 0°; O2-C3-C5-N6 -5°; O7-C8-N9-C10 -21°; C8-N9-C10-C11 172°; C16-C18-C19-N20 98°; N9 on C10 equatorial; N14 on C13 equatorial; C16 on C18 equatorial; C19 on C18 axial; hydrogen bond N14-H···O21 2.16 Å	0.000
2	C1-O2-C3-O4 0°; O2-C3-C5-N6 176°; O7-C8-N9-C10 -22°; C8-N9-C10-C11 173°; C16-C18-C19-N20 99°; N9 on C10 equatorial; N14 on C13 equatorial; C16 on C18 equatorial; C19 on C18 axial; hydrogen bond N14-H···O21 2.14 Å	0.020
3	C1-O2-C3-O4 0°; O2-C3-C5-N6 0°; O7-C8-N9-C10 -169°; C8-N9-C10-C11 80°; C16-C18-C19-N20 97°; N9 on C10 equatorial; N14 on C13 equatorial; C16 on C18 equatorial; C19 on C18 axial; hydrogen bond N14-H···O21 2.16 Å	0.109
4	C1-O2-C3-O4 0°; O2-C3-C5-N6 176°; O7-C8-N9-C10 -160°; C8-N9-C10-C11 -67°; C16-C18-C19-N20 96°; N9 on C10 equatorial; N14 on C13 equatorial; C16 on C18 equatorial; C19 on C18 axial; hydrogen bond N14-H···O21 2.18 Å	0.145
5	C1-O2-C3-O4 0°; O2-C3-C5-N6 171°; O7-C8-N9-C10 -31°; C8-N9-C10-C11 161°; C16-C18-C19-N20 -71°; N9 on C10 equatorial; N14 on C13 equatorial; C16 on C18 equatorial; C19 on C18 axial; hydrogen bond N20-H···N14 2.00 Å	0.251

### O=C(Cc1cc[nH]c1)[C@]12CCN[C@H]1C[C@H]1CCCC[C@H]12

conformer	shape	energy above the lowest (eV)
1	O1-C2-C3-C4 76°; C2-C3-C4-C5 137°; O1-C2-C9-C10 -128°; C14 on C15 equatorial; C9 on C20 axial	0.000
2	O1-C2-C3-C4 -76°; C2-C3-C4-C5 -133°; O1-C2-C9-C10 114°	0.006
3	O1-C2-C3-C4 -93°; C2-C3-C4-C5 46°; O1-C2-C9-C10 20°	0.028
4	O1-C2-C3-C4 -73°; C2-C3-C4-C5 -134°; O1-C2-C9-C10 -4°	0.051
5	O1-C2-C3-C4 -85°; C2-C3-C4-C5 -143°; O1-C2-C9-C10 135°	0.065

### O=C(Cc1cc[nH]c1)[C@]12CCN[C@H]1C[C@H]1CCCC[C@@H]12

conformer	shape	energy above the lowest (eV)
1	O1-C2-C3-C4 -108°; C2-C3-C4-C5 -118°; O1-C2-C9-C10 -55°; C14 on C15 equatorial; C9 on C20 equatorial	0.000
2	O1-C2-C3-C4 -90°; C2-C3-C4-C5 45°; O1-C2-C9-C10 148°; C14 on C15 equatorial; C9 on C20 equatorial	0.002
3	O1-C2-C3-C4 42°; C2-C3-C4-C5 134°; O1-C2-C9-C10 137°; C14 on C15 equatorial; C9 on C20 equatorial	0.019
4	O1-C2-C3-C4 -67°; C2-C3-C4-C5 -133°; O1-C2-C9-C10 -25°; C14 on C15 equatorial; C9 on C20 equatorial	0.044

### O=C(Cc1cc[nH]c1)[C@]12CCN[C@H]1C[C@@H]1CCCC[C@@H]12

conformer	shape	energy above the lowest (eV)
1	O1-C2-C3-C4 -77°; C2-C3-C4-C5 -140°; O1-C2-C9-C10 123°; C14 on C15 axial; C9 on C20 equatorial	0.000
2	O1-C2-C3-C4 -75°; C2-C3-C4-C5 48°; O1-C2-C9-C10 119°; C14 on C15 axial; C9 on C20 equatorial	0.014
3	O1-C2-C3-C4 -70°; C2-C3-C4-C5 -137°; O1-C2-C9-C10 120°; C14 on C15 axial; C9 on C20 equatorial	0.034
4	O1-C2-C3-C4 -90°; C2-C3-C4-C5 49°; O1-C2-C9-C10 -89°; C14 on C15 axial; C9 on C20 equatorial	0.058
5	O1-C2-C3-C4 90°; C2-C3-C4-C5 -47°; O1-C2-C9-C10 -44°; C14 on C15 axial; C9 on C20 equatorial	0.070

### O=C(Cc1cc[nH]c1)[C@]12CCN[C@@H]1C[C@H]1CCCC[C@@H]12

conformer	shape	energy above the lowest (eV)
1	O1-C2-C3-C4 -77°; C2-C3-C4-C5 48°; O1-C2-C9-C10 124°; C14 on C15 equatorial; C9 on C20 equatorial	0.000
2	O1-C2-C3-C4 27°; C2-C3-C4-C5 77°; O1-C2-C9-C10 120°; C14 on C15 equatorial; C9 on C20 equatorial	0.080
3	O1-C2-C3-C4 -88°; C2-C3-C4-C5 -141°; O1-C2-C9-C10 140°; C14 on C15 equatorial; C9 on C20 equatorial	0.102
4	O1-C2-C3-C4 16°; C2-C3-C4-C5 -68°; O1-C2-C9-C10 -63°; C14 on C15 equatorial; C9 on C20 equatorial	0.182